Calculated effects of one substituent (isolated molecules, 298.15 K, from a machine-learned potential, ±2 kJ/mol)

Bond dissociation enthalpy:

substituent  molecule                       product                                bond dissociation enthalpy (kJ/mol)
chloro       Clc1ccccc1-c1ccccc1            Clc1cc[c]cc1-c1ccccc1 + [H]            474
vinyl        C=Cc1ccccc1-c1ccccc1           C=Cc1cc[c]cc1-c1ccccc1 + [H]           472
tert-butyl   CC(C)(C)c1ccccc1-c1ccccc1      CC(C)(C)c1cc[c]cc1-c1ccccc1 + [H]      472
ethynyl      C#Cc1ccccc1-c1ccccc1           C#Cc1cc[c]cc1-c1ccccc1 + [H]           472
nitro        O=[N+]([O-])c1ccccc1-c1ccccc1  O=[N+]([O-])c1cc[c]cc1-c1ccccc1 + [H]  474
ethyl        CCc1ccccc1-c1ccccc1            CCc1cc[c]cc1-c1ccccc1 + [H]            472
bromo        Brc1ccccc1-c1ccccc1            Brc1cc[c]cc1-c1ccccc1 + [H]            474
cyclopropyl  c1ccc(-c2ccccc2C2CC2)cc1       [c]1ccc(C2CC2)c(-c2ccccc2)c1 + [H]     472

substituent     molecule              product                          bond dissociation enthalpy (kJ/mol)
ethyl           CCCCCCCN(C)C          [CH2]CCCC + [CH2]CN(C)C          368
methylsulfonyl  CN(C)CCCCCS(C)(=O)=O  [CH2]CN(C)C + [CH2]CCS(C)(=O)=O  375
methyl          CCCCCCN(C)C           [CH2]CCC + [CH2]CN(C)C           370
amino           CN(C)CCCCCN           [CH2]CN(C)C + [CH2]CCN           369
ethynyl         C#CCCCCCN(C)C         C#CCC[CH2] + [CH2]CN(C)C         372
methoxy         COCCCCCN(C)C          [CH2]CCOC + [CH2]CN(C)C          372
vinyl           C=CCCCCCN(C)C         [CH2]CCC=C + [CH2]CN(C)C         370
H               CCCCCN(C)C            [CH2]CC + [CH2]CN(C)C            370

Deprotonation enthalpy:

substituent      molecule                product                     deprotonation enthalpy (kJ/mol)
formyl           CSCC(=O)OCC=O           CSCC(=O)O[CH-]C=O           1482
carboxy          CSCC(=O)OCC(=O)O        CSCC(=O)O[CH-]C(=O)O        1510
carbamoyl        CSCC(=O)OCC(N)=O        CSCC(=O)O[CH-]C(N)=O        1544
methylsulfonyl   CSCC(=O)OCS(C)(=O)=O    CSCC(=O)O[CH-]S(C)(=O)=O    1505
nitro            CSCC(=O)OC[N+](=O)[O-]  CSCC(=O)O[CH-][N+](=O)[O-]  1452
cyano            CSCC(=O)OCC#N           CSCC(=O)O[CH-]C#N           1512
acetyl           CSCC(=O)OCC(C)=O        CSCC(=O)O[CH-]C(C)=O        1487
methoxycarbonyl  COC(=O)COC(=O)CSC       COC(=O)[CH-]OC(=O)CSC       1516